Computed conformers (isolated molecules, atoms numbered as in the SMILES, hydrogens last, from a machine-learned potential, ±0.004 eV)

FC/N=C\CBr:

{"conformer": "1", "shape": "F1-C2-N3-C4 4°; N3-C4-C5-Br6 128°", "delta_e_ev": 0.000}
{"conformer": "2", "shape": "F1-C2-N3-C4 -177°; N3-C4-C5-Br6 105°", "delta_e_ev": 0.065}

CNCN(C)c1snc(C(C)(C)CC(C)=O)c1P(C)C:

{"conformer": "1", "shape": "C1-N2-C3-N4 151°; N2-C3-N4-C5 62°; C3-N4-C6-S7 49°; N8-C9-C10-C11 128°; C9-C10-C13-C14 56°", "delta_e_ev": 0.000}
{"conformer": "2", "shape": "C1-N2-C3-N4 -56°; N2-C3-N4-C5 -62°; C3-N4-C6-S7 55°; N8-C9-C10-C11 5°; C9-C10-C13-C14 40°", "delta_e_ev": 0.019}
{"conformer": "3", "shape": "C1-N2-C3-N4 -74°; N2-C3-N4-C5 -61°; C3-N4-C6-S7 56°; N8-C9-C10-C11 5°; C9-C10-C13-C14 40°", "delta_e_ev": 0.025}
{"conformer": "4", "shape": "C1-N2-C3-N4 94°; N2-C3-N4-C5 61°; C3-N4-C6-S7 113°; N8-C9-C10-C11 97°; C9-C10-C13-C14 -54°", "delta_e_ev": 0.032}
{"conformer": "5", "shape": "C1-N2-C3-N4 64°; N2-C3-N4-C5 -74°; C3-N4-C6-S7 -71°; N8-C9-C10-C11 120°; C9-C10-C13-C14 -174°", "delta_e_ev": 0.152}

OB(O)/C=C/[C@@]12COCN[C@]1([C@@H](F)Br)N2:

{"conformer": "1", "shape": "H16-O1-B2-O3 -1°; O1-B2-O3-H17 174°; O1-B2-C4-C5 158°; C4-C5-C6-C7 126°; N10-C11-C12-F13 -51°", "delta_e_ev": 0.000}
{"conformer": "2", "shape": "H16-O1-B2-O3 -1°; O1-B2-O3-H17 0°; O1-B2-C4-C5 -1°; C4-C5-C6-C7 -63°; N10-C11-C12-F13 -56°", "delta_e_ev": 0.149}
{"conformer": "3", "shape": "H16-O1-B2-O3 -1°; O1-B2-O3-H17 174°; O1-B2-C4-C5 161°; C4-C5-C6-C7 104°; N10-C11-C12-F13 174°", "delta_e_ev": 0.154}
{"conformer": "4", "shape": "H16-O1-B2-O3 -175°; O1-B2-O3-H17 -178°; O1-B2-C4-C5 20°; C4-C5-C6-C7 -35°; N10-C11-C12-F13 176°", "delta_e_ev": 0.209}

OB(O)/C=C/[C@@]12COCN[C@]1([C@H](F)Br)N2:

{"conformer": "1", "shape": "H16-O1-B2-O3 173°; O1-B2-O3-H17 178°; O1-B2-C4-C5 -27°; C4-C5-C6-C7 117°; N10-C11-C12-F13 -160°", "delta_e_ev": 0.000}
{"conformer": "2", "shape": "H16-O1-B2-O3 1°; O1-B2-O3-H17 0°; O1-B2-C4-C5 0°; C4-C5-C6-C7 134°; N10-C11-C12-F13 64°", "delta_e_ev": 0.007}
{"conformer": "3", "shape": "H16-O1-B2-O3 -2°; O1-B2-O3-H17 0°; O1-B2-C4-C5 -5°; C4-C5-C6-C7 -49°; N10-C11-C12-F13 -169°", "delta_e_ev": 0.057}
{"conformer": "4", "shape": "H16-O1-B2-O3 1°; O1-B2-O3-H17 0°; O1-B2-C4-C5 5°; C4-C5-C6-C7 -76°; N10-C11-C12-F13 57°", "delta_e_ev": 0.065}
{"conformer": "5", "shape": "H16-O1-B2-O3 177°; O1-B2-O3-H17 176°; O1-B2-C4-C5 157°; C4-C5-C6-C7 -71°; N10-C11-C12-F13 65°", "delta_e_ev": 0.094}

O=C(/C=C/[C@@H](O)CF)c1ccco1:

{"conformer": "1", "shape": "O1-C2-C3-C4 3°; C3-C4-C5-O6 -2°; C4-C5-O6-H17 175°; C4-C5-C7-F8 179°; O1-C2-C9-C10 -180°", "delta_e_ev": 0.000}
{"conformer": "2", "shape": "O1-C2-C3-C4 -3°; C3-C4-C5-O6 137°; C4-C5-O6-H17 169°; C4-C5-C7-F8 -176°; O1-C2-C9-C10 -1°", "delta_e_ev": 0.020}
{"conformer": "3", "shape": "O1-C2-C3-C4 1°; C3-C4-C5-O6 4°; C4-C5-O6-H17 75°; C4-C5-C7-F8 -68°; O1-C2-C9-C10 -179°", "delta_e_ev": 0.054}
{"conformer": "4", "shape": "O1-C2-C3-C4 -2°; C3-C4-C5-O6 -4°; C4-C5-O6-H17 -61°; C4-C5-C7-F8 61°; O1-C2-C9-C10 1°", "delta_e_ev": 0.061}
{"conformer": "5", "shape": "O1-C2-C3-C4 4°; C3-C4-C5-O6 -126°; C4-C5-O6-H17 66°; C4-C5-C7-F8 -65°; O1-C2-C9-C10 0°", "delta_e_ev": 0.062}

O=C(/C=C\[C@@H](O)CF)c1ccco1:

{"conformer": "1", "shape": "O1-C2-C3-C4 -15°; C3-C4-C5-O6 66°; C4-C5-O6-H17 -70°; C4-C5-C7-F8 57°; O1-C2-C9-C10 -2°; hydrogen bond O6-H···O1 1.90 Å", "delta_e_ev": 0.000}
{"conformer": "2", "shape": "O1-C2-C3-C4 17°; C3-C4-C5-O6 155°; C4-C5-O6-H17 173°; C4-C5-C7-F8 -174°; O1-C2-C9-C10 0°", "delta_e_ev": 0.008}
{"conformer": "3", "shape": "O1-C2-C3-C4 -6°; C3-C4-C5-O6 -38°; C4-C5-O6-H17 57°; C4-C5-C7-F8 56°; O1-C2-C9-C10 0°; hydrogen bond O6-H···O1 1.77 Å", "delta_e_ev": 0.047}
{"conformer": "4", "shape": "O1-C2-C3-C4 -14°; C3-C4-C5-O6 66°; C4-C5-O6-H17 -70°; C4-C5-C7-F8 57°; O1-C2-C9-C10 178°; hydrogen bond O6-H···O1 1.90 Å", "delta_e_ev": 0.048}
{"conformer": "5", "shape": "O1-C2-C3-C4 16°; C3-C4-C5-O6 156°; C4-C5-O6-H17 171°; C4-C5-C7-F8 -173°; O1-C2-C9-C10 -178°", "delta_e_ev": 0.059}